Enthalpies of isomers, computed (gas phase, 298.15 K)

C5H14NO2P (±0.4 kcal/mol):

isomer: enthalpy above the lowest of these (kcal/mol)
- CP(C)COCOCN: 18.2
- CO[C@@](N)(O)CP(C)C: 0.0

C3H10N2O2S (±0.18 kcal/mol):

- C[S@@](=O)[C@](N)(O)CN: 1.0
- C[S@@](=O)[C@@](N)(O)CN: 0.0

C11H19NO2 (±0.2 kcal/mol):

- CC(=O)C[C@H]1CC[C@@H](NC(C)=O)CC1: 2.0
- CC(=O)C[C@H]1CC[C@H](NC(C)=O)CC1: 0.0

C8H10O4 (±0.2 kcal/mol):

- O=C[C@@H]1CCC(=O)[C@H](C(=O)O)C1: 0.7
- O=C[C@@H]1CCC(=O)[C@@H](C(=O)O)C1: 0.0

C10H16N4O2S (±0.7 kcal/mol):

- CN[C@@]1(/C=N/O)CCCS[C@H]1Cc1conn1: 64.8
- CSCC(=O)c1cc(N(C)CCCO)nnn1: 34.4
- O=S(=O)(N[C@@H]1CCCCCN1)c1ccncn1: 0.0

C5H11BrOS (±0.18 kcal/mol):

- C[C@@H](Br)CC[S@](C)=O: 0.3
- C[C@@H](Br)CC[S@@](C)=O: 0.0